Computed geometry (isolated molecules, Å, at the energy minimum):

CC(=O)c1cncc2nnc(COc3cnn(C#N)n3)nc12, C12H8N8O2:

Rotational constants (GHz): 0.423, 0.218, 0.183

30
CC(=O)c1cncc2nnc(COc3cnn(C#N)n3)nc12 C12H8N8O2
C 3.568 0.561 0.498
C 1.602 2.359 0.083
N -2.214 -1.788 -1.758
C 2.273 0.109 0.651
C -0.899 1.742 0.351
O 2.987 -1.922 1.571
C -2.586 -0.729 -0.011
H -2.786 2.217 1.216
H 0.504 -1.767 -0.390
N -1.535 -2.259 -4.120
C -2.828 -2.107 0.211
C 1.235 1.051 0.442
N 3.931 1.825 0.152
H -3.153 -2.612 1.102
N -0.081 0.756 0.595
H 3.236 3.706 -0.326
H 4.378 -0.138 0.656
H -2.847 1.766 -0.495
N -2.202 -0.532 -1.253
H 0.983 -3.118 0.684
O -2.732 0.233 0.898
N -2.584 -2.758 -0.907
C -1.853 -2.045 -3.028
C 2.971 2.693 -0.050
C -2.386 1.539 0.466
C 2.085 -1.341 1.006
C 0.817 -2.047 0.615
H 0.018 -1.748 1.291
N 0.675 3.331 -0.135
N -0.576 3.024 -0.012

CC(=O)c1cnccc1CNC(=O)O, C9H10N2O3:

Rotational constants (GHz): 0.972, 0.540, 0.388

24
CC(=O)c1cnccc1CNC(=O)O C9H10N2O3
C 0.772 -1.801 0.096
H -0.054 -3.665 0.789
H 1.906 3.685 -2.064
H -3.763 0.919 -0.121
C -0.471 -0.977 0.101
C -0.489 0.359 0.540
H -1.754 2.073 0.768
O 2.169 2.852 -1.659
C 1.325 2.677 -0.616
C 0.719 1.079 1.092
C -1.666 -1.531 -0.363
C -2.821 0.394 -0.045
N -2.824 -0.877 -0.451
H 0.379 1.949 1.649
H 2.227 0.868 -0.362
H 1.282 0.432 1.758
N 1.615 1.546 0.059
C -1.697 1.039 0.458
H 0.259 -3.604 -0.941
H -1.692 -2.560 -0.697
O 1.874 -1.282 0.132
O 0.444 3.462 -0.337
C 0.640 -3.301 0.034
H 1.622 -3.739 0.181

CC(=O)c1cnccc1/N=C\c1nnc[nH]1, C10H9N5O:

Rotational constants (GHz): 0.767, 0.444, 0.383

25
CC(=O)c1cnccc1/N=C\c1nnc[nH]1 C10H9N5O
H 2.287 1.529 1.477
N -1.976 -0.117 -0.307
H -1.288 -0.847 -0.370
C 0.942 -0.386 -2.004
C 1.207 -0.318 1.808
N -2.911 1.863 -0.180
H -0.639 3.037 -0.319
C -1.762 1.232 -0.306
H 1.196 -2.170 -3.160
N -3.900 0.921 -0.099
H 2.071 1.029 3.186
N 1.418 -2.585 -1.156
C 1.176 -0.712 0.361
C 1.614 1.077 2.201
H 1.592 -2.738 0.891
C 0.922 0.149 -0.714
H 0.726 1.707 2.265
N 0.679 1.518 -0.556
C -0.505 1.964 -0.403
C -3.318 -0.252 -0.173
C 1.189 -1.738 -2.168
H -3.819 -1.202 -0.135
C 1.407 -2.062 0.066
H 0.755 0.253 -2.854
O 0.936 -1.152 2.648

CC(=O)c1cncnc1C=O, C7H6N2O2:

Rotational constants (GHz): 1.719, 1.067, 0.736

17
CC(=O)c1cncnc1C=O C7H6N2O2
H 1.684 -1.846 1.367
C -1.249 0.235 1.299
C -0.127 0.897 -0.664
H 0.841 1.580 -2.501
C 0.630 0.665 -1.928
N -1.684 1.478 1.491
H -1.562 -0.512 2.018
C -0.430 -0.126 0.231
H -1.637 3.395 0.738
O -0.836 -2.421 0.019
N -0.552 2.152 -0.490
H 2.104 -1.141 -0.196
C 0.010 -1.562 0.117
H 1.674 -2.868 -0.082
C 1.469 -1.872 0.296
O 0.964 -0.433 -2.302
C -1.298 2.379 0.586